Reaction enthalpies from bond strengths (calculated, isolated molecules, 298.15 K, bond dissociation enthalpies in kJ/mol, ±2 kJ/mol)

C=Cc1cc(C=C)on1 + O (water) -> C=Cc1cc(O)no1 + C=C (ethylene); broken C-C in C=Cc1cc(C=C)on1 509.7, O-H in O (water) 496.4; formed C-O in C=Cc1cc(O)no1 491.2, C-H in C=C (ethylene) 462.1; ΔH 1006.1 - 953.3 = 52.8 kJ/mol

C=Cc1cc(CO)on1 + [H][H] (hydrogen) -> C=Cc1cc(C)on1 + O (water); broken C-O in C=Cc1cc(CO)on1 332.0, H-H in [H][H] (hydrogen) 435.4; formed C-H in C=Cc1cc(C)on1 377.5, O-H in O (water) 496.4; ΔH 767.4 - 873.9 = -106.5 kJ/mol